**Reaction thermochemistry (computed, isolated molecules, 298.15 K, ±0.8 kcal/mol)**

| reaction | type | ΔH (kcal/mol) | Gibbs energy of reaction (kcal/mol) |
| --- | --- | --- | --- |
| O=C(O)c1cccc([N+](=O)[O-])n1 + CO -> COC(=O)c1cccc([N+](=O)[O-])n1 + O | esterification with methanol | -2.8 | -1.9 |
| O=C(O)c1cccc([N+](=O)[O-])n1 -> O=[N+]([O-])c1ccccn1 + O=C=O | loss of carbon dioxide | -4.8 | -15.8 |
| CC(=O)C1CCN(N(C)C)C(=O)C1 + C -> CC + CN(C)N1CCC(C=O)CC1=O | exchange of groups with methane | 9.9 | 9.3 |
| CC(=O)C1CCN(N(C)C)C(=O)C1 + ClCl -> CC(=O)C1(Cl)CCN(N(C)C)C(=O)C1 + Cl | chlorination of a saturated carbon | -30.7 | -29.5 |
| NCc1ccccc1C(F)(F)F + C -> CN + Cc1ccccc1C(F)(F)F | exchange of groups with methane | 3.6 | 1.2 |
| NCc1ccccc1C(F)(F)F + C -> Cc1ccccc1CN + FC(F)F | exchange of groups with methane | 4.8 | 2.6 |
| O=C(O)CCOCOc1ccccc1 -> CCOCOc1ccccc1 + O=C=O | loss of carbon dioxide | -7.2 | -19.2 |
| O=C(O)CCOCOc1ccccc1 + C -> CCCOCOc1ccccc1 + O=CO | exchange of groups with methane | 9.2 | 6.3 |